Calculated heats of reaction (isolated molecules, 298.15 K, ±0.8 kcal/mol)

reaction: heat of reaction (kcal/mol), Gibbs energy of reaction (kcal/mol)
CC(C)c1cc(OC(=O)c2ncno2)cc([N+](=O)[O-])c1 + water (O) -> CC(C)c1cccc(OC(=O)c2ncno2)c1 + nitric acid (O[N+](=O)[O-]): 29.4, 27.7
CC(C)c1cccc2cc3c(c(CCO)c12)NCN3CNC1CC1Cl + hydrogen chloride (Cl) -> CC(C)c1cccc2cc3c(c(CCO)c12)NCN3CNC1CC1 + chlorine (ClCl): 26.2, 25.8
CC(C)c1c(Cl)cccc1C(=O)Nc1nnns1 + hydrogen chloride (Cl) -> CC(C)c1ccccc1C(=O)Nc1nnns1 + chlorine (ClCl): 26.0, 25.0
CC(C)c1ccccc1OC1CCC(Cl)CC1O + hydrogen chloride (Cl) -> CC(C)c1ccccc1OC1CCCCC1O + chlorine (ClCl): 30.0, 29.2
propane (CCC) + Cc1ccn(C#N)c1 -> CC(C)c1ccn(C#N)c1 + methane (C): -4.0, -1.9
CC(C)c1ccnn1C(O)C#N -> CC(C)c1ccnn1C=O + hydrogen cyanide (C#N): 2.0, -8.6
CC(C)c1ccnnc1[N+](=O)[O-] + water (O) -> CC(C)c1ccnnc1 + nitric acid (O[N+](=O)[O-]): 25.0, 23.6
CC(C)c1sncc1[N+](=O)[O-] + water (O) -> CC(C)c1ccns1 + nitric acid (O[N+](=O)[O-]): 27.7, 25.8